Calculated isomers (isolated molecules, 298.15 K):

C6H11BO2 (±0.018 eV):

isomer: ΔH relative to the lowest isomer listed (eV)
CC/C=C/C=C/B(O)O: 0.000
CC(C)C#CCB(O)O: 0.510
CC(C)C1=C[C@H]1B(O)O: 1.408
C=CCBCC(=O)OC: 3.145
C=CCCBC(=O)OC: 3.492

C6H8OS (±0.008 eV):

CC#CCO/C=C\S: 0.000
CC#CCO/C=C/S: 0.024

C5H5ClF2O2 (±0.009 eV):

O=C(Cl)/C=C/[C@H](O)C(F)F: 0.000
O=C(Cl)/C=C\[C@H](O)C(F)F: 0.086

C6H9F2NO2 (±0.009 eV):

COC[C@H]1NC(=O)[C@@H]1C(F)F: 0.000
COC[C@H]1NC(=O)[C@H]1C(F)F: 0.070

C10H6N4O (±0.011 eV):

N#Cc1cccc2c(/C=N/O)cnnc12: 0.000
N#Cc1cccc2c(/C=N\O)cnnc12: 0.120

C13H18N2O2S (±0.012 eV):

O=C(O[C@H]1CCC[C@H]2CNCC[C@@H]21)c1nccs1: 0.000
O=C(O[C@H]1CCC[C@@H]2CNCC[C@H]21)c1nccs1: 0.054
O=C(O[C@H]1CCC[C@H]2CNCC[C@H]21)c1nccs1: 0.100
O=C(O[C@H]1CCC[C@@H]2CNCC[C@@H]21)c1nccs1: 0.122

C9H11ClO (±0.009 eV):

C=C/C=C(\CCl)C(=O)CC=C: 0.000
C=C/C=C(/CCl)C(=O)CC=C: 0.085

C12H15NO3 (±0.011 eV):

O=[N+]([O-])[C@H]1CCC[C@H](Cc2ccccc2)O1: 0.000
O=[N+]([O-])[C@H]1CCC[C@@H](Cc2ccccc2)O1: 0.108